# Bond dissociation enthalpy by substituent (calculated, isolated molecules, 298.15 K, machine-learned potential, ±0.02 eV)

| substituent | molecule | product | bond dissociation enthalpy (eV) |
| --- | --- | --- | --- |
| silyl | CC(=O)OCC(=O)CC(O)[SiH3] | CC(=O)OCC(=O)C[C](O)[SiH3] + [H] | 3.900 |
| hydroxymethyl | CC(=O)OCC(=O)CC(O)CO | CC(=O)OCC(=O)C[C](O)CO + [H] | 3.955 |
| cyclobutyl | CC(=O)OCC(=O)CC(O)C1CCC1 | CC(=O)OCC(=O)C[C](O)C1CCC1 + [H] | 4.036 |
| propargyl | C#CCC(O)CC(=O)COC(C)=O | C#CC[C](O)CC(=O)COC(C)=O + [H] | 4.098 |
| H | CC(=O)OCC(=O)CCO | CC(=O)OCC(=O)C[CH]O + [H] | 4.180 |